## Letter cut from cubic boron nitride, B8H28N8, heated, 1.5 ps at each temperature, calculated

| temperature (K) | bonds left from before heating | pieces | outcome |
| --- | --- | --- | --- |
| 300 | 100% | 1 | holds its shape |
| 700 | 100% | 1 | bends but holds |
| 1100 | 100% | 1 | bends but holds |
| 1600 | 100% | 1 | holds its shape |
| 2200 | 87% | 4 | breaks up |

Pieces at the end of 2200 K: B4H14N4, B2H7N3, BH4N and BH3